Computed conformers of C[Si](C)(C)[C@H]1CN(/C=C\c2cnco2)C[C@H]1Cl (isolated molecules, atoms numbered as in the SMILES, hydrogens last, ±0.1 kcal/mol)

conformer	shape	relative energy (kcal/mol)
1	C1-Si2-C5-C6 81°; C6-N7-C8-C9 -178°; C8-C9-C10-C11 28°	0.00
2	C1-Si2-C5-C6 -165°; C6-N7-C8-C9 -36°; C8-C9-C10-C11 -34°	0.25
3	C1-Si2-C5-C6 -38°; C6-N7-C8-C9 -179°; C8-C9-C10-C11 -164°	0.40
4	C1-Si2-C5-C6 -41°; C6-N7-C8-C9 32°; C8-C9-C10-C11 35°	0.45